# Computed conformers (gas phase, atoms numbered as in the SMILES, hydrogens last, ±0.4 kJ/mol)

## C[C@H]1CNC[C@@H](Cl)[C@H]1[C@H](N)CO

| conformer | shape | ΔE (kJ/mol) |
| --- | --- | --- |
| 1 | C6-C8-C9-N10 -51°; C8-C9-N10-H25 -165°; C8-C9-C11-O12 179°; C9-C11-O12-H29 -176°; C1 on C2 axial; Cl7 on C6 axial; C9 on C8 equatorial | 0.00 |
| 2 | C6-C8-C9-N10 -55°; C8-C9-N10-H25 -79°; C8-C9-C11-O12 59°; C9-C11-O12-H29 175°; C1 on C2 axial; Cl7 on C6 axial; C9 on C8 equatorial | 0.27 |
| 3 | C6-C8-C9-N10 64°; C8-C9-N10-H25 104°; C8-C9-C11-O12 81°; C9-C11-O12-H29 51°; C1 on C2 axial; Cl7 on C6 axial; C9 on C8 equatorial; hydrogen bond O12-H···N10 2.21 Å | 16.58 |
| 4 | C6-C8-C9-N10 -44°; C8-C9-N10-H25 75°; C8-C9-C11-O12 -178°; C9-C11-O12-H29 -41°; hydrogen bond O12-H···N10 2.20 Å | 19.41 |
| 5 | C6-C8-C9-N10 -55°; C8-C9-N10-H25 62°; C8-C9-C11-O12 58°; C9-C11-O12-H29 44° | 19.42 |

## O=C(NC1CCCCC1)[C@H]1CCNC1

| conformer | shape | ΔE (kJ/mol) |
| --- | --- | --- |
| 1 | O1-C2-N3-C4 -3°; C2-N3-C4-C5 162°; O1-C2-C10-C11 -33°; N3 on C4 axial | 0.00 |
| 2 | O1-C2-N3-C4 1°; C2-N3-C4-C5 77°; O1-C2-C10-C11 -54°; N3 on C4 axial | 0.23 |
| 3 | O1-C2-N3-C4 2°; C2-N3-C4-C5 -160°; O1-C2-C10-C11 -46°; N3 on C4 axial | 0.25 |
| 4 | O1-C2-N3-C4 0°; C2-N3-C4-C5 156°; O1-C2-C10-C11 -56°; N3 on C4 axial | 0.33 |
| 5 | O1-C2-N3-C4 174°; C2-N3-C4-C5 -85°; O1-C2-C10-C11 -19°; N3 on C4 axial | 12.27 |

## COc1ccc(C#CCOC(F)(F)F)cc1

| conformer | shape | ΔE (kJ/mol) |
| --- | --- | --- |
| 1 | C1-O2-C3-C4 0°; C8-C9-O10-C11 -180°; C9-O10-C11-F12 -60° | 0.00 |
| 2 | C1-O2-C3-C4 180°; C8-C9-O10-C11 -91°; C9-O10-C11-F12 176° | 0.02 |
| 3 | C1-O2-C3-C4 -180°; C8-C9-O10-C11 179°; C9-O10-C11-F12 -61° | 0.14 |
| 4 | C1-O2-C3-C4 -2°; C8-C9-O10-C11 91°; C9-O10-C11-F12 -178° | 0.21 |
| 5 | C1-O2-C3-C4 -1°; C8-C9-O10-C11 -92°; C9-O10-C11-F12 -65° | 0.23 |

## NCCC(=O)CCO

| conformer | shape | ΔE (kJ/mol) |
| --- | --- | --- |
| 1 | H9-N1-C2-C3 -75°; N1-C2-C3-C4 65°; C2-C3-C4-O5 7°; C3-C4-C6-C7 177°; C4-C6-C7-O8 63°; hydrogen bond O8-H···O5 2.17 Å | 0.00 |
| 2 | H9-N1-C2-C3 58°; N1-C2-C3-C4 65°; C2-C3-C4-O5 5°; C3-C4-C6-C7 -175°; C4-C6-C7-O8 -64°; hydrogen bond O8-H···O5 2.17 Å | 4.03 |
| 3 | H9-N1-C2-C3 62°; N1-C2-C3-C4 55°; C2-C3-C4-O5 -138°; C3-C4-C6-C7 176°; C4-C6-C7-O8 -62°; hydrogen bond O8-H···O5 2.17 Å | 5.39 |
| 4 | H9-N1-C2-C3 -74°; N1-C2-C3-C4 66°; C2-C3-C4-O5 4°; C3-C4-C6-C7 -177°; C4-C6-C7-O8 180° | 10.69 |
| 5 | H9-N1-C2-C3 -69°; N1-C2-C3-C4 179°; C2-C3-C4-O5 78°; C3-C4-C6-C7 171°; C4-C6-C7-O8 64°; hydrogen bond O8-H···O5 2.15 Å | 11.72 |

## FC(F)/C=C/C=C/C=C/c1cccs1

| conformer | shape | ΔE (kJ/mol) |
| --- | --- | --- |
| 1 | F1-C2-C4-C5 121°; C4-C5-C6-C7 -180°; C6-C7-C8-C9 180°; C8-C9-C10-C11 180° | 0.00 |
| 2 | F1-C2-C4-C5 -122°; C4-C5-C6-C7 180°; C6-C7-C8-C9 -180°; C8-C9-C10-C11 0° | 4.53 |
| 3 | F1-C2-C4-C5 -120°; C4-C5-C6-C7 -25°; C6-C7-C8-C9 179°; C8-C9-C10-C11 180° | 12.49 |
| 4 | F1-C2-C4-C5 -122°; C4-C5-C6-C7 179°; C6-C7-C8-C9 -23°; C8-C9-C10-C11 176° | 13.79 |
| 5 | F1-C2-C4-C5 -126°; C4-C5-C6-C7 26°; C6-C7-C8-C9 -179°; C8-C9-C10-C11 -180° | 15.96 |

## FC(F)/C=C/C=C/C=C\c1cccs1

| conformer | shape | ΔE (kJ/mol) |
| --- | --- | --- |
| 1 | F1-C2-C4-C5 121°; C4-C5-C6-C7 179°; C6-C7-C8-C9 -176°; C8-C9-C10-C11 35° | 0.00 |
| 2 | F1-C2-C4-C5 123°; C4-C5-C6-C7 -26°; C6-C7-C8-C9 172°; C8-C9-C10-C11 -33° | 12.04 |
| 3 | F1-C2-C4-C5 -4°; C4-C5-C6-C7 -18°; C6-C7-C8-C9 174°; C8-C9-C10-C11 -32° | 15.04 |
| 4 | F1-C2-C4-C5 6°; C4-C5-C6-C7 -27°; C6-C7-C8-C9 173°; C8-C9-C10-C11 -33° | 15.31 |